Computed conformers of CO[C@H]1CS[C@H]2CO[C@@H](C)[C@@](C)(N)[C@@]2(S)C1 (gas phase, atoms numbered as in the SMILES, hydrogens last, machine-learned potential, ±0.1 kcal/mol):

conformer: shape, energy above the lowest (kcal/mol)
1: C1-O2-C3-C4 70°; C9-C11-N13-H33 72°; C11-C14-S15-H35 70°, 0.00
2: C1-O2-C3-C4 159°; C9-C11-N13-H33 -69°; C11-C14-S15-H35 -154°; O2 on C3 equatorial; C7 on C6 axial; C11 on C14 equatorial; S15 on C14 axial; S5 on C6 equatorial; C10 on C9 axial; C12 on C11 axial; N13 on C11 equatorial; S15 on C14 equatorial; C16 on C14 axial, 0.32
3: C1-O2-C3-C4 155°; C9-C11-N13-H33 95°; C11-C14-S15-H35 -73°, 1.73
4: C1-O2-C3-C4 159°; C9-C11-N13-H33 -92°; C11-C14-S15-H35 -159°; hydrogen bond N13-H···O8 2.24 Å, 1.80
5: C1-O2-C3-C4 81°; C9-C11-N13-H33 176°; C11-C14-S15-H35 -169°, 2.66